# Calculated geometry and vibrations (gas phase, Å, at the energy minimum)

## CO[C@H](CO)[C@@H]1[C@H](N)N[C@]2(C)O[C@](OC)([N+](=O)[O-])N[C@]12S, C10H20N4O6S

41
C10H20N4O6S
C 3.744 -2.180 0.291
O 3.199 -0.906 0.577
C 2.192 -0.512 -0.355
C 2.864 0.306 -1.443
O 3.477 1.466 -0.914
C 1.164 0.230 0.485
C 0.509 -0.685 1.548
N 0.410 -2.063 1.114
N -0.783 -0.033 1.820
C -1.049 1.075 0.953
C -1.078 2.406 1.658
O -2.328 0.946 0.281
C -2.172 0.045 -0.730
O -2.864 0.357 -1.866
C -4.274 0.562 -1.711
N -2.764 -1.345 -0.234
O -2.293 -2.352 -0.737
O -3.691 -1.308 0.551
N -0.791 -0.114 -0.998
C -0.044 0.858 -0.211
S 0.373 2.374 -1.131
H 4.206 -2.208 -0.699
H 4.508 -2.373 1.039
H 2.965 -2.941 0.354
H 1.730 -1.398 -0.796
H 3.601 -0.328 -1.946
H 2.145 0.640 -2.188
H 4.032 1.164 -0.188
H 1.685 1.034 1.010
H 1.118 -0.685 2.450
H -0.243 -2.135 0.341
H 0.030 -2.622 1.867
H -0.962 0.159 2.792
H -0.090 2.633 2.055
H -1.384 3.206 0.991
H -1.786 2.344 2.485
H -4.471 1.241 -0.885
H -4.786 -0.383 -1.543
H -4.603 1.000 -2.646
H -0.597 -0.115 -1.988
H -0.902 2.641 -1.452

Vibrational wavenumbers, cm⁻¹: 41, 48, 55, 61, 85, 96, 102, 108, 136, 162, 176, 180, 195, 218, 220, 236, 242, 266, 280, 286, 304, 315, 334, 341, 348, 359, 383, 395, 425, 431, 452, 473, 484, 534, 573, 596, 609, 636, 673, 691, 731, 745, 811, 828, 847, 874, 891, 903, 918, 943, 952, 975, 980, 1005, 1017, 1050, 1062, 1086, 1106, 1137, 1143, 1150, 1171, 1183, 1188, 1191, 1197, 1218, 1226, 1233, 1239, 1242, 1270, 1292, 1328, 1338, 1353, 1360, 1378, 1387, 1420, 1429, 1434, 1438, 1447, 1469, 1476, 1487, 1492, 1501, 1501, 1509, 1511, 1512, 1521, 1611, 1664, 2680, 3008, 3015, 3050, 3051, 3058, 3062, 3082, 3091, 3113, 3129, 3139, 3142, 3158, 3175, 3492, 3579, 3588, 3598, 3802
Zero-point energy: 208.6 kcal/mol
Entropy at 298.15 K (vibrations below 60 cm^-1 counted as 60): 641.9 J/(mol K)
Rotational constants (GHz): 0.469, 0.234, 0.201

## N#Cc1cccc(Oc2nnc(/C=N\OC(=O)O)[nH]2)c1, C11H7N5O4

27
C11H7N5O4
N -4.606 -3.574 2.891
C -3.600 -3.394 2.346
C -2.356 -3.170 1.668
C -1.466 -4.226 1.475
C -0.268 -3.993 0.815
C 0.056 -2.724 0.348
C -0.844 -1.688 0.560
O -0.646 -0.404 0.063
C 0.569 0.145 0.133
N 1.643 -0.287 0.738
N 2.610 0.672 0.531
C 2.076 1.633 -0.187
C 2.838 2.798 -0.580
N 2.493 3.819 -1.272
O 1.136 3.688 -1.660
C 0.730 4.745 -2.410
O 1.366 5.690 -2.744
O -0.554 4.494 -2.699
N 0.770 1.337 -0.469
C -2.047 -1.889 1.211
H -1.716 -5.211 1.839
H 0.427 -4.805 0.661
H 0.993 -2.540 -0.151
H 3.864 2.816 -0.239
H -0.857 5.236 -3.234
H 0.118 1.895 -0.993
H -2.729 -1.064 1.356

Vibrational wavenumbers, cm⁻¹: 8, 19, 38, 50, 64, 97, 134, 136, 145, 176, 181, 235, 288, 314, 351, 387, 389, 459, 469, 509, 536, 548, 558, 579, 594, 597, 645, 682, 691, 708, 732, 746, 767, 784, 807, 809, 905, 926, 935, 950, 950, 998, 1018, 1041, 1050, 1058, 1111, 1118, 1156, 1185, 1191, 1222, 1281, 1300, 1304, 1342, 1395, 1444, 1472, 1499, 1517, 1524, 1592, 1632, 1660, 1696, 1886, 2283, 3204, 3212, 3219, 3220, 3239, 3657, 3814
Zero-point energy: 115.0 kcal/mol
Entropy at 298.15 K (vibrations below 60 cm^-1 counted as 60): 558.2 J/(mol K)
Rotational constants (GHz): 0.822, 0.127, 0.114

## O=C(/C=C/B(O)O)CCO, C5H9BO4

19
C5H9BO4
O 0.385 -2.068 -0.896
C 0.174 -1.046 -0.265
C -0.204 0.187 -0.998
C -0.428 1.384 -0.437
B -0.810 2.674 -1.240
O -1.007 2.708 -2.588
O -0.953 3.824 -0.534
C 0.298 -1.012 1.240
C 0.618 -2.381 1.815
O 1.879 -2.854 1.390
H -0.274 0.028 -2.070
H -0.332 1.473 0.639
H -0.896 1.864 -3.025
H -1.185 4.567 -1.096
H -0.634 -0.627 1.663
H 1.084 -0.302 1.507
H 0.661 -2.319 2.900
H -0.173 -3.086 1.546
H 1.796 -3.014 0.446

Vibrational wavenumbers, cm⁻¹: 23, 46, 92, 118, 127, 171, 199, 256, 353, 402, 465, 492, 511, 516, 530, 592, 642, 677, 781, 833, 840, 910, 966, 1011, 1028, 1036, 1068, 1104, 1174, 1218, 1245, 1270, 1313, 1376, 1401, 1406, 1432, 1444, 1450, 1511, 1672, 1725, 3032, 3040, 3086, 3110, 3137, 3159, 3809, 3854, 3893
Zero-point energy: 93.7 kcal/mol
Entropy at 298.15 K (vibrations below 60 cm^-1 counted as 60): 436.2 J/(mol K)
Rotational constants (GHz): 3.546, 0.482, 0.436

## C=CCC(=C)/C=C/c1ccncc1, C12H13N

26
C12H13N
C 2.125 -1.608 -3.913
C 1.000 -1.699 -3.207
C 0.819 -1.123 -1.838
C -0.239 -0.050 -1.741
C -0.839 0.473 -2.822
C -0.600 0.445 -0.417
C -0.051 0.034 0.739
C -0.399 0.525 2.073
C 0.212 -0.042 3.192
C -0.117 0.414 4.462
N -1.000 1.386 4.697
C -1.583 1.930 3.622
C -1.323 1.545 2.316
H 2.211 -2.053 -4.894
H 2.989 -1.085 -3.526
H 0.149 -2.224 -3.627
H 0.550 -1.928 -1.148
H 1.770 -0.719 -1.482
H -0.589 0.152 -3.823
H -1.588 1.246 -2.715
H -1.371 1.207 -0.402
H 0.719 -0.729 0.719
H 0.938 -0.835 3.074
H 0.352 -0.023 5.334
H -2.297 2.718 3.821
H -1.839 2.042 1.507

Vibrational wavenumbers, cm⁻¹: 18, 47, 68, 100, 107, 160, 188, 263, 279, 329, 383, 412, 458, 485, 504, 549, 615, 669, 678, 704, 752, 820, 871, 872, 874, 889, 917, 937, 942, 976, 981, 994, 1003, 1004, 1010, 1027, 1090, 1109, 1139, 1223, 1242, 1261, 1267, 1275, 1305, 1323, 1337, 1368, 1388, 1442, 1450, 1460, 1484, 1531, 1598, 1641, 1657, 1685, 1697, 3018, 3059, 3143, 3150, 3154, 3156, 3166, 3171, 3173, 3190, 3202, 3237, 3245
Zero-point energy: 135.7 kcal/mol
Entropy at 298.15 K (vibrations below 60 cm^-1 counted as 60): 464.1 J/(mol K)
Rotational constants (GHz): 2.540, 0.292, 0.265

## C=CCC(=C)/C=C\c1ccncc1, C12H13N

26
C12H13N
C 1.593 1.810 -0.405
C 0.383 1.865 -0.958
C -0.893 1.574 -0.220
C -1.790 0.618 -0.973
C -3.027 0.998 -1.330
C -1.305 -0.687 -1.448
C -0.337 -1.490 -0.973
C 0.434 -1.367 0.271
C 1.807 -1.615 0.283
C 2.507 -1.512 1.477
N 1.940 -1.204 2.648
C 0.620 -1.001 2.637
C -0.166 -1.074 1.494
H 2.481 2.048 -0.973
H 1.725 1.523 0.631
H 0.281 2.145 -2.001
H -1.451 2.502 -0.083
H -0.646 1.200 0.772
H -3.426 1.958 -1.036
H -3.665 0.348 -1.914
H -1.801 -1.034 -2.348
H -0.100 -2.366 -1.567
H 2.327 -1.864 -0.632
H 3.575 -1.683 1.498
H 0.168 -0.772 3.594
H -1.235 -0.921 1.556

Vibrational wavenumbers, cm⁻¹: 28, 61, 64, 109, 113, 176, 222, 241, 305, 374, 386, 401, 451, 490, 518, 591, 646, 675, 692, 733, 760, 788, 789, 836, 887, 896, 922, 937, 943, 954, 984, 992, 1003, 1005, 1008, 1019, 1090, 1103, 1134, 1201, 1229, 1242, 1247, 1284, 1312, 1326, 1348, 1360, 1419, 1441, 1456, 1464, 1484, 1528, 1593, 1636, 1652, 1686, 1693, 3042, 3102, 3136, 3139, 3144, 3148, 3160, 3169, 3172, 3194, 3195, 3231, 3235
Zero-point energy: 135.8 kcal/mol
Entropy at 298.15 K (vibrations below 60 cm^-1 counted as 60): 457.1 J/(mol K)
Rotational constants (GHz): 1.372, 0.573, 0.521

## NC(=O)[C@H]1NCO[C@H]1Oc1ccc2ccccc2n1, C13H13N3O3

32
C13H13N3O3
N -0.987 0.588 -2.302
C -0.412 1.819 -2.208
O -1.041 2.857 -2.213
C 1.108 1.809 -2.144
N 1.628 3.162 -2.171
C 2.893 3.070 -1.507
O 2.845 1.934 -0.609
C 1.683 1.224 -0.836
O 0.790 1.483 0.261
C 0.146 0.441 0.821
C -0.491 0.737 2.060
C -1.173 -0.260 2.682
C -1.226 -1.553 2.093
C -1.911 -2.637 2.682
C -1.932 -3.865 2.066
C -1.265 -4.047 0.838
C -0.590 -3.006 0.246
C -0.558 -1.738 0.862
N 0.114 -0.721 0.232
H -0.496 -0.192 -1.891
H -1.986 0.583 -2.183
H 1.505 1.231 -2.982
H 0.973 3.757 -1.677
H 3.116 3.969 -0.937
H 3.694 2.868 -2.219
H 1.886 0.158 -0.864
H -0.410 1.735 2.462
H -1.675 -0.084 3.625
H -2.419 -2.485 3.626
H -2.457 -4.692 2.519
H -1.283 -5.016 0.360
H -0.068 -3.133 -0.692

Vibrational wavenumbers, cm⁻¹: 29, 39, 46, 79, 112, 130, 140, 170, 187, 246, 298, 312, 367, 400, 407, 457, 479, 503, 512, 522, 536, 556, 583, 622, 632, 681, 691, 737, 744, 769, 788, 794, 828, 840, 866, 884, 892, 931, 945, 970, 972, 995, 1000, 1003, 1041, 1044, 1047, 1120, 1133, 1140, 1158, 1165, 1166, 1212, 1234, 1242, 1271, 1289, 1306, 1314, 1341, 1344, 1380, 1391, 1409, 1421, 1432, 1464, 1482, 1509, 1547, 1551, 1618, 1650, 1656, 1669, 1780, 3047, 3056, 3129, 3138, 3178, 3186, 3188, 3200, 3210, 3224, 3522, 3532, 3665
Zero-point energy: 159.4 kcal/mol
Entropy at 298.15 K (vibrations below 60 cm^-1 counted as 60): 521.3 J/(mol K)
Rotational constants (GHz): 0.872, 0.216, 0.206